Electron affinities of radicals (calculated, gas phase, 298.15 K, ±0.02 eV)

radical: anion, electron affinity (eV)
- CSCC(C)(C)[NH]: CSCC(C)(C)[NH-], 1.132
- C#Cc1ccnc(C[NH])c1: C#Cc1ccnc(C[NH-])c1, 1.177
- [C]#Cc1ccnc(CN)c1: [C-]#Cc1ccnc(CN)c1, 3.644